Vibrations (calculated, gas phase, harmonic)

**OC[C@H]1N[C@@]2(COc3ccn[nH]3)CCN(/C=N/O)C[C@H]12, C12H19N5O3**

Vibrational wavenumbers, cm⁻¹: 21, 35, 40, 68, 94, 102, 113, 137, 154, 175, 197, 231, 239, 276, 295, 305, 314, 328, 365, 395, 413, 452, 463, 467, 480, 508, 545, 568, 634, 670, 673, 686, 714, 742, 749, 792, 816, 832, 874, 886, 926, 936, 955, 964, 968, 975, 984, 1016, 1029, 1034, 1050, 1056, 1081, 1097, 1111, 1116, 1139, 1156, 1178, 1193, 1202, 1210, 1222, 1251, 1256, 1272, 1280, 1298, 1304, 1314, 1321, 1327, 1340, 1372, 1376, 1381, 1389, 1396, 1408, 1425, 1443, 1456, 1466, 1467, 1499, 1508, 1511, 1524, 1534, 1544, 1625, 1694, 2982, 2998, 2999, 3032, 3044, 3058, 3069, 3084, 3085, 3090, 3107, 3114, 3136, 3254, 3282, 3510, 3689, 3748, 3858
Zero-point energy: 205.2 kcal/mol
Entropy at 298.15 K (vibrations below 60 cm^-1 counted as 60): 581.5 J/(mol K)
Rotational constants (GHz): 0.369, 0.211, 0.148

**CC(=O)C[SiH2]Cc1ccc(C#N)cc1, C11H13NOSi**

Vibrational wavenumbers, cm⁻¹: 28, 48, 55, 60, 89, 109, 140, 152, 156, 208, 274, 340, 379, 405, 409, 460, 498, 522, 548, 558, 575, 619, 650, 663, 713, 724, 751, 771, 826, 839, 849, 860, 872, 909, 957, 972, 976, 1001, 1029, 1041, 1105, 1131, 1149, 1160, 1191, 1201, 1223, 1245, 1269, 1318, 1349, 1396, 1446, 1451, 1453, 1474, 1486, 1547, 1608, 1658, 1751, 2232, 2249, 2278, 3041, 3046, 3056, 3104, 3111, 3120, 3165, 3179, 3188, 3208, 3208
Zero-point energy: 131.3 kcal/mol
Entropy at 298.15 K (vibrations below 60 cm^-1 counted as 60): 514.0 J/(mol K)
Rotational constants (GHz): 1.302, 0.292, 0.261

**NC/C=C(/c1ccco1)C1CC1, C10H13NO**

Vibrational wavenumbers, cm⁻¹: 47, 69, 86, 97, 140, 185, 196, 253, 279, 343, 368, 426, 478, 600, 606, 666, 708, 746, 792, 820, 823, 855, 871, 876, 880, 899, 925, 936, 958, 1014, 1035, 1061, 1078, 1084, 1092, 1112, 1131, 1135, 1178, 1206, 1207, 1226, 1253, 1302, 1337, 1371, 1389, 1410, 1451, 1472, 1503, 1515, 1534, 1609, 1664, 1685, 3052, 3124, 3144, 3145, 3151, 3154, 3232, 3245, 3260, 3274, 3290, 3490, 3573
Zero-point energy: 133.1 kcal/mol
Entropy at 298.15 K (vibrations below 60 cm^-1 counted as 60): 447.4 J/(mol K)
Rotational constants (GHz): 1.463, 0.645, 0.473

**C=CCOC/C=C\C(F)(F)F, C7H9F3O**

Vibrational wavenumbers, cm⁻¹: 24, 30, 54, 98, 127, 144, 233, 296, 314, 381, 412, 443, 472, 521, 561, 605, 662, 720, 741, 838, 922, 954, 959, 965, 997, 1019, 1025, 1066, 1122, 1173, 1188, 1198, 1243, 1293, 1300, 1316, 1331, 1378, 1395, 1448, 1465, 1497, 1502, 1694, 1716, 3014, 3054, 3097, 3103, 3146, 3163, 3170, 3213, 3239
Zero-point energy: 95.8 kcal/mol
Entropy at 298.15 K (vibrations below 60 cm^-1 counted as 60): 445.4 J/(mol K)
Rotational constants (GHz): 1.739, 0.678, 0.562

**CN(C)[C@]1(C(F)F)CCNC1, C7H14F2N2**

Vibrational wavenumbers, cm⁻¹: 65, 85, 136, 196, 198, 238, 263, 278, 292, 348, 350, 381, 405, 483, 517, 558, 602, 712, 750, 826, 901, 932, 961, 972, 1018, 1053, 1079, 1089, 1100, 1124, 1134, 1147, 1162, 1166, 1191, 1232, 1266, 1272, 1288, 1306, 1337, 1358, 1400, 1403, 1409, 1444, 1452, 1479, 1490, 1497, 1505, 1515, 1519, 1533, 1536, 2978, 2984, 2994, 3004, 3074, 3078, 3082, 3100, 3102, 3103, 3135, 3136, 3143, 3544
Zero-point energy: 136.4 kcal/mol
Entropy at 298.15 K (vibrations below 60 cm^-1 counted as 60): 425.7 J/(mol K)
Rotational constants (GHz): 1.432, 0.960, 0.887